Bond dissociation enthalpies of N#Cc1nc(Br)co1, calculated (isolated molecules, 298.15 K, ±1.9 kJ/mol):

| bond | radicals formed | bond dissociation enthalpy (kJ/mol) |
| --- | --- | --- |
| C-C | [C]#N + Brc1co[c]n1 | 555.7 |
| C-H | N#Cc1nc(Br)[c]o1 + [H] | 517.4 |
| C-Br | N#Cc1n[c]co1 + [Br] | 355.0 |